## Bond strengths (computed, isolated molecules, 298.15 K, from a machine-learned potential, ±1.9 kJ/mol)

### C=CCCOC(=O)O

bond: radicals formed, bond dissociation enthalpy (kJ/mol)
C-O: C=CCCO[C]=O + hydroxyl radical ([OH]), 468.1
C-H: [CH]=CCCOC(=O)O + hydrogen atom ([H]), 465.7
O-H: C=CCCOC([O])=O + hydrogen atom ([H]), 459.4
C-H: C=[C]CCOC(=O)O + hydrogen atom ([H]), 452.8
C-O: C=CCC[O] + O=[C]O, 426.4
C-C: vinyl radical ([CH]=C) + [CH2]COC(=O)O, 423.8
C-H: C=CC[CH]OC(=O)O + hydrogen atom ([H]), 414.0
C-O: [CH2]CC=C + [O]C(=O)O, 378.5
C-H: C=C[CH]COC(=O)O + hydrogen atom ([H]), 363.3
C-C: allyl radical ([CH2]C=C) + [CH2]OC(=O)O, 316.8

### CC#CCOC(=O)O

C-C: methyl radical ([CH3]) + [C]#CCOC(=O)O, 530.4
C-C: [C]#CC + [CH2]OC(=O)O, 508.2
C-O: CC#CCO[C]=O + hydroxyl radical ([OH]), 466.4
O-H: CC#CCOC([O])=O + hydrogen atom ([H]), 460.9
C-O: CC#CC[O] + O=[C]O, 424.3
C-H: [CH2]C#CCOC(=O)O + hydrogen atom ([H]), 382.8
C-H: CC#C[CH]OC(=O)O + hydrogen atom ([H]), 367.3
C-O: [CH2]C#CC + [O]C(=O)O, 314.8

### CC(=O)CCOC(=O)O

C-O: CC(=O)CCO[C]=O + hydroxyl radical ([OH]), 468.7
O-H: CC(=O)CCOC([O])=O + hydrogen atom ([H]), 461.5
C-O: CC(=O)CC[O] + O=[C]O, 427.6
C-H: CC(=O)C[CH]OC(=O)O + hydrogen atom ([H]), 416.6
C-H: [CH2]C(=O)CCOC(=O)O + hydrogen atom ([H]), 403.5
C-H: CC(=O)[CH]COC(=O)O + hydrogen atom ([H]), 393.7
C-O: [CH2]CC(C)=O + [O]C(=O)O, 376.5
C-C: methyl radical ([CH3]) + O=[C]CCOC(=O)O, 357.7
C-C: [CH2]C(C)=O + [CH2]OC(=O)O, 354.7
C-C: acetyl radical (C[C]=O) + [CH2]COC(=O)O, 353.4